## Calculated isomers (isolated molecules, 298.15 K, ±0.18 kcal/mol)

### C10H16SSi

| isomer | ΔH relative to the lowest isomer listed (kcal/mol) |
| --- | --- |
| C/C(=C\c1cccs1)[Si](C)(C)C | 0.0 |
| C/C(=C/c1cccs1)[Si](C)(C)C | 1.7 |

### C5H8FNO

| isomer | ΔH relative to the lowest isomer listed (kcal/mol) |
| --- | --- |
| CCC(=O)/N=C/CF | 0.0 |
| CCC(=O)/N=C\CF | 1.0 |

### C7H11N

| isomer | ΔH relative to the lowest isomer listed (kcal/mol) |
| --- | --- |
| C#CC/C=C/N(C)C | 0.0 |
| C#CC/C=C\N(C)C | 3.9 |